## Enthalpies of isomers (calculated, gas phase, 298.15 K)

### C9H18N2OS (±0.01 eV)

{"isomer": "C[C@@]12N[C@@H]([C@H](N)O)CC[C@H]1CCS2", "delta_h_relative_to_the_lowest_isomer_listed_ev": 0.326}
{"isomer": "C[C@@]12N[C@@H]([C@@H](N)O)CC[C@H]1CCS2", "delta_h_relative_to_the_lowest_isomer_listed_ev": 0.311}
{"isomer": "C[C@@]12N[C@H]([C@@H](N)O)CC[C@H]1CCS2", "delta_h_relative_to_the_lowest_isomer_listed_ev": 0.181}
{"isomer": "C[C@@]12N[C@H]([C@@H](N)O)CC[C@@H]1CCS2", "delta_h_relative_to_the_lowest_isomer_listed_ev": 0.000}

### C5H9NO2 (±0.016 eV)

{"isomer": "CC(=N)OCC(C)=O", "delta_h_relative_to_the_lowest_isomer_listed_ev": 0.000}
{"isomer": "CC(=O)N1CCCO1", "delta_h_relative_to_the_lowest_isomer_listed_ev": 1.222}
{"isomer": "CC[C@@H]1N[C@H]1C(=O)O", "delta_h_relative_to_the_lowest_isomer_listed_ev": 0.064}
{"isomer": "CC[C@@H]1C[C@H]1[N+](=O)[O-]", "delta_h_relative_to_the_lowest_isomer_listed_ev": 3.058}
{"isomer": "NCCC(=O)[C@@H]1CO1", "delta_h_relative_to_the_lowest_isomer_listed_ev": 1.185}
{"isomer": "COC(=O)N1C[C@@H]1C", "delta_h_relative_to_the_lowest_isomer_listed_ev": 0.560}

### C14H15NOS (±0.012 eV)

{"isomer": "C=C[C@@H](OC/C=C/SC)c1ccc(C#N)cc1", "delta_h_relative_to_the_lowest_isomer_listed_ev": 0.005}
{"isomer": "C=C[C@@H](OC/C=C\\SC)c1ccc(C#N)cc1", "delta_h_relative_to_the_lowest_isomer_listed_ev": 0.000}

### C6H11N2OP (±0.009 eV)

{"isomer": "CP(C)/N=C/C=C/C(N)=O", "delta_h_relative_to_the_lowest_isomer_listed_ev": 0.000}
{"isomer": "CP(C)/N=C\\C=C\\C(N)=O", "delta_h_relative_to_the_lowest_isomer_listed_ev": 0.075}
{"isomer": "CP(C)/N=C/C=C\\C(N)=O", "delta_h_relative_to_the_lowest_isomer_listed_ev": 0.009}
{"isomer": "CP(C)/N=C\\C=C/C(N)=O", "delta_h_relative_to_the_lowest_isomer_listed_ev": 0.178}

### C9H15N3O3S (±0.011 eV)

{"isomer": "O=C(O)C[C@@]12NCN[C@@]1(/C=N/O)CCCS2", "delta_h_relative_to_the_lowest_isomer_listed_ev": 0.213}
{"isomer": "O=C(O)C[C@@]12NCN[C@@]1(/C=N\\O)CCCS2", "delta_h_relative_to_the_lowest_isomer_listed_ev": 0.229}
{"isomer": "O=C(O)C[C@@]12NCN[C@]1(/C=N\\O)CCCS2", "delta_h_relative_to_the_lowest_isomer_listed_ev": 0.166}
{"isomer": "O=C(O)C[C@@]12NCN[C@]1(/C=N/O)CCCS2", "delta_h_relative_to_the_lowest_isomer_listed_ev": 0.000}

### C12H16O2S (±0.03 eV)

{"isomer": "CSc1cccc(C(=O)OCC(C)C)c1", "delta_h_relative_to_the_lowest_isomer_listed_ev": 0.000}
{"isomer": "CC(=O)Oc1ccc(S)cc1C(C)(C)C", "delta_h_relative_to_the_lowest_isomer_listed_ev": 0.059}
{"isomer": "CS(=O)(=O)[C@@H]1CCC[C@H]1c1ccccc1", "delta_h_relative_to_the_lowest_isomer_listed_ev": 0.457}
{"isomer": "CS(=O)(=O)c1cccc(CCC2CC2)c1", "delta_h_relative_to_the_lowest_isomer_listed_ev": 1.515}
{"isomer": "CS(=O)(=O)[C@@H]1CC[C@H](c2ccccc2)C1", "delta_h_relative_to_the_lowest_isomer_listed_ev": 0.475}
{"isomer": "CC(C)(C)C(=O)/C=C/[C@@H](O)c1cccs1", "delta_h_relative_to_the_lowest_isomer_listed_ev": 1.195}

### C7H12BrN (±0.018 eV)

{"isomer": "CC#C[C@@H](Br)CCCN", "delta_h_relative_to_the_lowest_isomer_listed_ev": 1.738}
{"isomer": "CC#CCC[C@@H](Br)CN", "delta_h_relative_to_the_lowest_isomer_listed_ev": 1.553}
{"isomer": "CC[C@@H](Br)CCCC#N", "delta_h_relative_to_the_lowest_isomer_listed_ev": 0.000}
{"isomer": "C=C(C)/C=C/N(C)CBr", "delta_h_relative_to_the_lowest_isomer_listed_ev": 1.091}
{"isomer": "CCCC[C@@H](Br)CC#N", "delta_h_relative_to_the_lowest_isomer_listed_ev": 0.114}

### C8H9BFNO4 (±0.03 eV)

{"isomer": "O=C(O)[C@@H](NB(O)O)c1ccc(F)cc1", "delta_h_relative_to_the_lowest_isomer_listed_ev": 0.000}
{"isomer": "O=C(O)[C@@H](Nc1ccc(F)cc1)B(O)O", "delta_h_relative_to_the_lowest_isomer_listed_ev": 0.820}
{"isomer": "CC(=O)Nc1cc(B(O)O)cc(O)c1F", "delta_h_relative_to_the_lowest_isomer_listed_ev": 0.988}